Bonds broken and formed, computed (gas phase, 298.15 K, bond dissociation enthalpies in kcal/mol, from a machine-learned potential, ±0.6 kcal/mol)

O=C(CC(F)F)OCc1ccco1 + O -> O=C(O)OCc1ccco1 + CC(F)F; broken C-C in O=C(CC(F)F)OCc1ccco1 94.0, O-H in O 118.6; formed C-O in O=C(O)OCc1ccco1 111.5, C-H in CC(F)F 104.9; ΔH 212.6 - 216.4 = -3.8 kcal/mol